Computed tautomeric equilibria (isolated molecules, 298.15 K, machine-learned potential, ±3 kJ/mol)

| tautomer A | tautomer B | ΔH (A to B) (kJ/mol) | ΔG (A to B) (kJ/mol) | B at equilibrium (%) |
| --- | --- | --- | --- | --- |
| CS(=O)(=O)c1cccc(NC(=O)CC(=O)O)c1 | CS(=O)(=O)c1cccc(N=C(O)C=C(O)O)c1 | 90.4 | 94.8 | <1 |
| CS(=O)(=O)c1cccc(NC(=O)CC(=O)O)c1 | CS(=O)(=O)c1cccc(N=C(O)CC(=O)O)c1 | 51.6 | 52.0 | <1 |
| CS(=O)(=O)c1cccc(NC(=O)CC(=O)O)c1 | CS(=O)(=O)c1cccc(NC(O)=CC(=O)O)c1 | 34.4 | 38.4 | <1 |
| CS(=O)(=O)c1cccc(NC(=O)CC(=O)O)c1 | CS(=O)(=O)c1cccc(NC(=O)C=C(O)O)c1 | 37.5 | 41.3 | <1 |
| CS(=O)(=O)c1cccc(NC(=O)CC(F)(F)F)c1 | CS(=O)(=O)c1cccc(NC(O)=CC(F)(F)F)c1 | 85.7 | 86.2 | <1 |
| CS(=O)(=O)c1cccc(NC(=O)CC(F)(F)F)c1 | CS(=O)(=O)c1cccc(N=C(O)CC(F)(F)F)c1 | 45.1 | 46.1 | <1 |
| CS(=O)(=O)c1cccc(NC(=O)CC(N)=O)c1 | CS(=O)(=O)c1cccc(NC(O)=CC(N)=O)c1 | 37.9 | 40.9 | <1 |
| CS(=O)(=O)c1cccc(NC(=O)CC(N)=O)c1 | CS(=O)(=O)c1cccc(N=C(O)C=C(N)O)c1 | 91.2 | 94.5 | <1 |
| CS(=O)(=O)c1cccc(NC(=O)CC(N)=O)c1 | CS(=O)(=O)c1cccc(N=C(O)CC(N)=O)c1 | 50.5 | 52.0 | <1 |
| CS(=O)(=O)c1cccc(NC(=O)CC(N)=O)c1 | CS(=O)(=O)c1cccc(N=C(O)CC(=N)O)c1 | 108.1 | 110.2 | <1 |